## Geometry and vibrations, computed (isolated molecules, Å, at the energy minimum)

### COCCBBr, C3H8BBrO

Frequencies (harmonic, cm-1): 61, 88, 104, 151, 234, 236, 429, 492, 565, 653, 816, 890, 975, 995, 1096, 1143, 1176, 1182, 1222, 1232, 1298, 1314, 1410, 1445, 1483, 1500, 1513, 1528, 2675, 2983, 2995, 3006, 3015, 3044, 3050, 3141
Zero-point energy: 3.046 eV
Entropy at 298.15 K (vibrations below 60 cm^-1 counted as 60): 381.1 J/(mol K)
Rotational constants (GHz): 6.116, 0.790, 0.709

14
COCCBBr
H 1.993 1.412 1.235
C -0.896 -0.270 -0.950
B -0.952 -1.636 -1.680
H 0.816 2.518 1.978
C 0.976 1.502 1.630
Br 0.270 -3.050 -1.288
O 0.019 1.242 0.631
H -1.892 -0.082 -0.533
C 0.151 -0.067 0.119
H 0.867 0.811 2.472
H 1.157 -0.207 -0.294
H -1.752 -1.875 -2.521
H 0.027 -0.799 0.926
H -0.785 0.500 -1.724

### CS(=O)(=O)c1ccc(Cc2ccccc2)cn1, C13H13NO2S

Frequencies (harmonic, cm-1): 11, 16, 35, 45, 89, 143, 186, 202, 220, 255, 286, 316, 348, 368, 396, 409, 420, 472, 491, 531, 540, 600, 628, 642, 675, 711, 754, 761, 793, 822, 845, 858, 874, 920, 942, 958, 975, 981, 988, 1003, 1007, 1019, 1045, 1050, 1100, 1130, 1156, 1173, 1188, 1200, 1200, 1228, 1238, 1282, 1316, 1321, 1343, 1348, 1367, 1375, 1420, 1454, 1466, 1484, 1491, 1502, 1533, 1612, 1631, 1634, 1654, 3042, 3066, 3088, 3166, 3169, 3170, 3171, 3182, 3188, 3189, 3198, 3210, 3223
Zero-point energy: 6.418 eV
Entropy at 298.15 K (vibrations below 60 cm^-1 counted as 60): 517.5 J/(mol K)
Rotational constants (GHz): 1.180, 0.179, 0.176

30
CS(=O)(=O)c1ccc(Cc2ccccc2)cn1
C 0.131 -0.320 2.048
C -0.385 2.782 -2.784
C -0.203 1.468 -2.376
H 2.813 3.867 -2.541
H -0.753 -2.237 -1.118
H 3.134 1.526 -1.825
H 0.884 -1.109 -2.349
C 0.523 -0.717 -0.288
O -3.177 -1.128 3.181
C 1.965 3.198 -2.496
H -2.372 -3.725 2.492
O -1.106 -1.183 4.547
H 1.599 0.730 0.882
C 0.827 -0.028 0.884
H 2.312 -0.632 -1.449
C 1.248 -0.428 -1.577
C -0.866 -1.283 1.968
C -1.931 -3.390 3.425
C 1.066 1.001 -2.028
C -0.489 -1.674 -0.231
C 2.145 1.878 -2.090
H 0.558 4.676 -3.160
N -1.186 -1.957 0.871
H -1.051 0.797 -2.323
H -2.565 -3.643 4.272
H 0.338 0.168 2.989
C 0.700 3.652 -2.844
H -1.373 3.129 -3.052
H -0.930 -3.787 3.562
S -1.856 -1.630 3.409

### COc1ccc(CC(=O)SCC#N)cc1, C11H11NO2S

Frequencies (harmonic, cm-1): 12, 27, 33, 44, 85, 112, 118, 166, 222, 231, 255, 298, 330, 352, 360, 422, 456, 481, 499, 516, 534, 581, 618, 646, 733, 770, 789, 825, 842, 869, 889, 905, 951, 960, 977, 1032, 1080, 1099, 1128, 1179, 1183, 1188, 1198, 1214, 1233, 1264, 1293, 1326, 1337, 1354, 1454, 1454, 1456, 1480, 1507, 1517, 1558, 1629, 1666, 1740, 2300, 3024, 3054, 3089, 3094, 3104, 3144, 3162, 3174, 3176, 3209, 3223
Zero-point energy: 5.408 eV
Entropy at 298.15 K (vibrations below 60 cm^-1 counted as 60): 519.6 J/(mol K)
Rotational constants (GHz): 0.865, 0.277, 0.230

26
COc1ccc(CC(=O)SCC#N)cc1
H -0.721 1.675 2.670
H -2.176 1.180 0.730
C -1.972 -0.892 -1.029
H 1.999 -1.519 4.056
H -2.017 -1.960 -1.244
C 1.059 2.288 -4.061
C -0.065 -1.445 0.512
H -3.000 -0.558 -0.878
S -0.076 0.813 -2.140
N 1.904 3.063 -4.200
C -0.548 0.803 2.055
C -0.006 1.308 -3.885
C 0.759 -1.174 1.603
C -1.125 -0.613 0.178
O 1.254 0.322 3.455
H -0.963 1.734 -4.175
C 0.518 -0.041 2.376
C -1.509 -0.230 -2.315
H 3.068 -0.574 2.988
O -2.063 -0.389 -3.373
H 0.182 0.435 -4.504
C -1.356 0.516 0.971
H 2.806 -0.059 4.668
C 2.342 -0.515 3.801
H 0.133 -2.325 -0.087
H 1.572 -1.844 1.832